Conformers (computed, gas phase, atoms numbered as in the SMILES, hydrogens last, ±0.4 kJ/mol):

**CC(C)(C)[C@H]1CNC[C@]2(/C=N\O)CCC[C@@H]12**

conformer: shape | ΔE (kJ/mol)
1: C1-C2-C5-C6 77°; C8-C9-C10-N11 -63°; C10-N11-O12-H33 180°; C2 on C5 axial; C10 on C9 axial; C13 on C9 equatorial; C15 on C16 equatorial | 0.00
2: C1-C2-C5-C6 -42°; C8-C9-C10-N11 -159°; C10-N11-O12-H33 179°; C2 on C5 axial; C10 on C9 axial; C13 on C9 equatorial; C15 on C16 equatorial | 2.38
3: C1-C2-C5-C6 166°; C8-C9-C10-N11 -61°; C10-N11-O12-H33 179° | 10.37

**CC(C)(C)[C@H]1CNCC[C@H]2CCNC[C@@H]21**

1: C1-C2-C5-C6 55°; C9 on C10 equatorial; C5 on C15 equatorial | 0.00
2: C1-C2-C5-C6 -70° | 6.53
3: C1-C2-C5-C6 178°; C9 on C10 equatorial; C5 on C15 equatorial | 10.85

**CC(C)(C)[C@H]1CNCC[C@@H]2CCNC[C@H]21**

1: C1-C2-C5-C6 -47°; C9 on C10 equatorial; C5 on C15 equatorial | 0.00
2: C1-C2-C5-C6 -178° | 7.38
3: C1-C2-C5-C6 41° | 11.97
4: C1-C2-C5-C6 -172° | 18.01
5: C1-C2-C5-C6 -71° | 33.36

**CC(C)(C)[C@H]1CNCC[C@@H]2CCNC[C@@H]21**

1: C1-C2-C5-C6 63°; C9 on C10 axial; C5 on C15 equatorial | 0.00
2: C1-C2-C5-C6 -55°; C9 on C10 axial; C5 on C15 equatorial | 10.24
3: C1-C2-C5-C6 -54°; C9 on C10 axial; C5 on C15 equatorial | 12.74
4: C1-C2-C5-C6 48° | 17.93

**CC(C)(C)[C@H]1CNCO[C@@H](S(N)(=O)=O)C1**

1: C1-C2-C5-C6 -68°; O9-C10-S11-N12 -52°; C10-S11-N12-H32 57° | 0.00
2: C1-C2-C5-C6 172°; O9-C10-S11-N12 -57°; C10-S11-N12-H32 -131° | 2.33
3: C1-C2-C5-C6 -54°; O9-C10-S11-N12 57°; C10-S11-N12-H32 -96° | 9.29
4: C1-C2-C5-C6 -69°; O9-C10-S11-N12 60°; C10-S11-N12-H32 -110° | 9.45
5: C1-C2-C5-C6 -174°; O9-C10-S11-N12 -57°; C10-S11-N12-H32 -136° | 12.94

**CC(C)(C)[C@H]1CNN[C@H](S[C@H]2CO[C@H]2C#N)C[C@@H]1CO**

1: C1-C2-C5-C6 161°; N8-C9-S10-C11 52°; C9-S10-C11-C12 175°; C17-C18-C19-O20 56°; C18-C19-O20-H45 70° | 0.00
2: C1-C2-C5-C6 -56°; N8-C9-S10-C11 52°; C9-S10-C11-C12 114°; C17-C18-C19-O20 -67°; C18-C19-O20-H45 86°; hydrogen bond N8-H···O20 2.03 Å | 1.26
3: C1-C2-C5-C6 160°; N8-C9-S10-C11 88°; C9-S10-C11-C12 -38°; C17-C18-C19-O20 174°; C18-C19-O20-H45 -64° | 3.38
4: C1-C2-C5-C6 -44°; N8-C9-S10-C11 57°; C9-S10-C11-C12 87°; C17-C18-C19-O20 -70°; C18-C19-O20-H45 92°; hydrogen bond N8-H···O20 2.05 Å | 6.12
5: C1-C2-C5-C6 -64°; N8-C9-S10-C11 -62°; C9-S10-C11-C12 92°; C17-C18-C19-O20 -41°; C18-C19-O20-H45 -28° | 10.79